Computed conformers (isolated molecules, atoms numbered as in the SMILES, hydrogens last, ±0.4 kJ/mol)

CN(Cc1ccc(C(F)(F)F)cc1)C(=O)CCN:

conformer: shape | relative energy (kJ/mol)
1: C1-N2-C3-C4 -76°; N2-C3-C4-C5 121°; C6-C7-C8-F9 38°; C1-N2-C14-O15 175°; N2-C14-C16-C17 -169° | 0.00
2: C1-N2-C3-C4 -73°; N2-C3-C4-C5 -59°; C6-C7-C8-F9 163°; C1-N2-C14-O15 173°; N2-C14-C16-C17 -180°; hydrogen bond N18-H···O15 2.29 Å | 0.08
3: C1-N2-C3-C4 -73°; N2-C3-C4-C5 109°; C6-C7-C8-F9 -96°; C1-N2-C14-O15 169°; N2-C14-C16-C17 -174° | 3.47
4: C1-N2-C3-C4 76°; N2-C3-C4-C5 -111°; C6-C7-C8-F9 -92°; C1-N2-C14-O15 -173°; N2-C14-C16-C17 172° | 3.72
5: C1-N2-C3-C4 -71°; N2-C3-C4-C5 -75°; C6-C7-C8-F9 -65°; C1-N2-C14-O15 170°; N2-C14-C16-C17 179° | 4.21

O=C(Br)/C=C/CO:

1: O1-C2-C4-C5 -179°; C4-C5-C6-O7 0°; C5-C6-O7-H12 179° | 0.00
2: O1-C2-C4-C5 179°; C4-C5-C6-O7 -3°; C5-C6-O7-H12 -73° | 0.63
3: O1-C2-C4-C5 0°; C4-C5-C6-O7 0°; C5-C6-O7-H12 179° | 1.70
4: O1-C2-C4-C5 0°; C4-C5-C6-O7 -125°; C5-C6-O7-H12 63° | 5.83
5: O1-C2-C4-C5 180°; C4-C5-C6-O7 -133°; C5-C6-O7-H12 -170° | 7.46

O=C(Br)/C=C\CO:

1: O1-C2-C4-C5 0°; C4-C5-C6-O7 180°; C5-C6-O7-H12 180° | 0.00
2: O1-C2-C4-C5 14°; C4-C5-C6-O7 -72°; C5-C6-O7-H12 75°; hydrogen bond O7-H···O1 2.09 Å | 1.37
3: O1-C2-C4-C5 -135°; C4-C5-C6-O7 -106°; C5-C6-O7-H12 70° | 13.09
4: O1-C2-C4-C5 -158°; C4-C5-C6-O7 162°; C5-C6-O7-H12 -76° | 15.84

CC(=O)C[C@H]1C(=O)NC(=O)[C@H]1C1CC1:

1: C1-C2-C4-C5 170°; C2-C4-C5-C6 168°; C9-C11-C12-C13 -82° | 0.00
2: C1-C2-C4-C5 -179°; C2-C4-C5-C6 167°; C9-C11-C12-C13 36° | 3.23
3: C1-C2-C4-C5 176°; C2-C4-C5-C6 -53°; C9-C11-C12-C13 -87° | 4.96
4: C1-C2-C4-C5 -136°; C2-C4-C5-C6 73°; C9-C11-C12-C13 -81° | 8.07

CC(=O)C[C@H]1C(=O)NC(=O)[C@@H]1C1CC1:

1: C1-C2-C4-C5 177°; C2-C4-C5-C6 -57°; C9-C11-C12-C13 83° | 0.00
2: C1-C2-C4-C5 177°; C2-C4-C5-C6 -57°; C9-C11-C12-C13 153° | 0.10
3: C1-C2-C4-C5 176°; C2-C4-C5-C6 -56°; C9-C11-C12-C13 -34° | 1.38
4: C1-C2-C4-C5 179°; C2-C4-C5-C6 172°; C9-C11-C12-C13 39° | 2.59
5: C1-C2-C4-C5 178°; C2-C4-C5-C6 173°; C9-C11-C12-C13 83° | 4.95

CC[C@H]1C[C@@H](OC(C)=O)CCC1=O:

1: C1-C2-C3-C4 165°; C4-C5-O6-C7 -82°; C5-O6-C7-C8 179° | 0.00
2: C1-C2-C3-C4 165°; C4-C5-O6-C7 -157°; C5-O6-C7-C8 -180° | 0.06
3: C1-C2-C3-C4 63°; C4-C5-O6-C7 -82°; C5-O6-C7-C8 179° | 1.12
4: C1-C2-C3-C4 63°; C4-C5-O6-C7 -158°; C5-O6-C7-C8 -179° | 1.23
5: C1-C2-C3-C4 165°; C4-C5-O6-C7 64°; C5-O6-C7-C8 -180° | 12.38